**Isomers, calculated (gas phase, 298.15 K)**

**C4H6ClNO (±0.7 kJ/mol)**

isomer: relative enthalpy (kJ/mol)
O=C/C=N\CCCl: 22.5
O=C/C=N/CCCl: 0.0

**C22H41NSi (±1.4 kJ/mol)**

C[Si](C)(C)[C@@]1(CCCC2CCCC2)CC[C@@H]2CN[C@@H]3CCC[C@@]23C1: 41.9
C[Si](C)(C)[C@@]1(CCCC2CCCC2)CC[C@@H]2CN[C@@H]3CCC[C@]23C1: 2.6
C[Si](C)(C)[C@@]1(CCCC2CCCC2)CC[C@@H]2CN[C@H]3CCC[C@@]23C1: 0.0

**C6H8N2O (±0.8 kJ/mol)**

N#CCC(=O)/C=C\CN: 9.0
N#CCC(=O)/C=C/CN: 0.0

**C10H16OS (±0.9 kJ/mol)**

C=C[C@@H](S/C=C\COC)C(=C)C: 1.2
C=C[C@@H](S/C=C/COC)C(=C)C: 0.0

**C5H8N2OS (±1.7 kJ/mol)**

N#C[C@@](N)(S)C[C@@H]1CO1: 189.9
CC#CNC(=O)NSC: 176.1
C#CCNC(=O)NCS: 154.2
COc1cc(SC)n[nH]1: 138.5
C[S@@](=O)c1ccc(N)[nH]1: 126.3
CCOc1cnc(N)s1: 81.6
CC(C)Oc1ncns1: 40.1
N#CCCSCC(N)=O: 0.0

**C5H8O2S2 (±0.8 kJ/mol)**

CSCC(=O)/C=C(/O)S: 26.7
CSCC(=O)/C=C(\O)S: 0.0